Conformers (calculated, isolated molecules, atoms numbered as in the SMILES, hydrogens last, machine-learned potential, ±0.1 kcal/mol)

N#CN1CC[C@@H](Br)C1

conformer,shape,energy above the lowest (kcal/mol)
1,differs in other angles,0.00
2,differs in other angles,0.76

CC(=O)c1cc(Cl)c(F)cn1

conformer,shape,energy above the lowest (kcal/mol)
1,C1-C2-C4-C5 180°,0.00
2,C1-C2-C4-C5 -1°,5.71

CC(=O)N[C@@H]1CC(=O)N(C(C)C)C1

conformer,shape,energy above the lowest (kcal/mol)
1,C1-C2-N4-C5 -179°; C2-N4-C5-C6 -175°; C7-N9-C10-C11 123°,0.00
2,C1-C2-N4-C5 179°; C2-N4-C5-C6 -174°; C7-N9-C10-C11 -117°,0.00
3,C1-C2-N4-C5 178°; C2-N4-C5-C6 -172°; C7-N9-C10-C11 141°,0.94
4,C1-C2-N4-C5 173°; C2-N4-C5-C6 -84°; C7-N9-C10-C11 86°,1.21
5,C1-C2-N4-C5 -180°; C2-N4-C5-C6 -174°; C7-N9-C10-C11 -63°,1.45